Computed vibrations (gas phase, harmonic)

Nc1ncnnc1/N=N/[C@@]12CCCCC[C@@H]1CCCC2, C14H22N6:

Vibrational wavenumbers, cm⁻¹: 14, 43, 64, 94, 126, 131, 155, 169, 203, 237, 238, 280, 300, 319, 328, 346, 359, 367, 389, 400, 427, 457, 488, 500, 513, 541, 583, 590, 611, 630, 680, 713, 738, 788, 803, 810, 821, 841, 849, 871, 876, 910, 945, 948, 967, 977, 988, 989, 999, 1014, 1046, 1052, 1077, 1092, 1105, 1117, 1120, 1127, 1150, 1165, 1175, 1185, 1202, 1236, 1251, 1259, 1276, 1282, 1299, 1313, 1329, 1335, 1358, 1363, 1368, 1374, 1384, 1384, 1392, 1394, 1400, 1400, 1406, 1410, 1473, 1474, 1485, 1489, 1492, 1495, 1498, 1502, 1508, 1511, 1540, 1567, 1577, 1635, 3010, 3014, 3016, 3020, 3023, 3028, 3030, 3032, 3036, 3044, 3063, 3064, 3068, 3071, 3076, 3078, 3078, 3090, 3098, 3202, 3526, 3704
Zero-point energy: 228.6 kcal/mol
Entropy at 298.15 K (vibrations below 60 cm^-1 counted as 60): 551.0 J/(mol K)
Rotational constants (GHz): 0.623, 0.213, 0.186

Nc1ncnnc1/N=N/[C@@]12CCCCC[C@H]1CCCC2, C14H22N6:

Vibrational wavenumbers, cm⁻¹: 18, 42, 73, 88, 92, 130, 152, 161, 184, 231, 253, 271, 279, 306, 321, 334, 347, 362, 383, 394, 447, 458, 467, 490, 520, 530, 577, 585, 598, 628, 662, 716, 741, 760, 794, 807, 818, 845, 856, 872, 883, 916, 945, 968, 972, 977, 984, 988, 1002, 1024, 1044, 1076, 1080, 1098, 1105, 1119, 1125, 1136, 1144, 1169, 1174, 1179, 1219, 1232, 1248, 1253, 1274, 1286, 1297, 1312, 1328, 1342, 1360, 1365, 1367, 1373, 1376, 1386, 1392, 1392, 1396, 1397, 1409, 1412, 1472, 1474, 1484, 1487, 1493, 1493, 1495, 1507, 1508, 1514, 1537, 1563, 1576, 1633, 2992, 3015, 3019, 3022, 3024, 3028, 3030, 3032, 3037, 3045, 3059, 3062, 3069, 3076, 3077, 3081, 3085, 3088, 3103, 3202, 3522, 3701
Zero-point energy: 228.3 kcal/mol
Entropy at 298.15 K (vibrations below 60 cm^-1 counted as 60): 556.1 J/(mol K)
Rotational constants (GHz): 0.539, 0.238, 0.210

Nc1ncon1, C2H3N3O:

Vibrational wavenumbers, cm⁻¹: 289, 343, 419, 564, 606, 731, 768, 914, 916, 968, 1009, 1134, 1173, 1314, 1436, 1553, 1626, 1671, 3277, 3593, 3707
Zero-point energy: 40.0 kcal/mol
Entropy at 298.15 K (vibrations below 60 cm^-1 counted as 60): 294.7 J/(mol K)
Rotational constants (GHz): 9.844, 3.896, 2.797

Nc1ncsc1C[C@@]1(C(F)(F)F)CC[C@@H](Cl)[C@@H]1/C=N/O, C11H13ClF3N3OS:

Vibrational wavenumbers, cm⁻¹: 28, 36, 56, 61, 89, 93, 107, 142, 159, 189, 197, 211, 221, 261, 276, 296, 307, 324, 338, 374, 388, 410, 428, 443, 466, 502, 527, 546, 566, 610, 632, 642, 667, 682, 700, 727, 734, 749, 786, 816, 846, 868, 887, 948, 962, 978, 991, 1009, 1041, 1062, 1086, 1100, 1133, 1149, 1168, 1192, 1200, 1219, 1235, 1243, 1264, 1273, 1288, 1300, 1313, 1323, 1338, 1344, 1366, 1374, 1405, 1423, 1457, 1467, 1488, 1495, 1510, 1610, 1677, 1706, 3042, 3059, 3079, 3086, 3089, 3119, 3127, 3129, 3144, 3231, 3507, 3649, 3836
Zero-point energy: 153.8 kcal/mol
Entropy at 298.15 K (vibrations below 60 cm^-1 counted as 60): 591.2 J/(mol K)
Rotational constants (GHz): 0.331, 0.232, 0.215

Nc1ncsc1C[C@@]1(C(F)(F)F)CC[C@H](Cl)[C@@H]1/C=N/O, C11H13ClF3N3OS:

Vibrational wavenumbers, cm⁻¹: 31, 41, 60, 69, 86, 99, 105, 157, 168, 181, 207, 217, 238, 271, 279, 294, 315, 327, 346, 376, 387, 410, 423, 441, 497, 505, 519, 545, 571, 590, 622, 648, 666, 678, 706, 731, 739, 751, 778, 816, 838, 872, 888, 954, 955, 970, 997, 1012, 1035, 1040, 1064, 1097, 1137, 1152, 1181, 1185, 1203, 1224, 1241, 1249, 1273, 1286, 1290, 1297, 1310, 1335, 1339, 1342, 1349, 1370, 1405, 1423, 1454, 1466, 1488, 1498, 1513, 1609, 1676, 1700, 3043, 3056, 3073, 3088, 3091, 3115, 3126, 3145, 3166, 3231, 3502, 3650, 3839
Zero-point energy: 154.0 kcal/mol
Entropy at 298.15 K (vibrations below 60 cm^-1 counted as 60): 587.2 J/(mol K)
Rotational constants (GHz): 0.388, 0.220, 0.197